**Proton affinities (calculated, isolated molecules, 298.15 K, from a machine-learned potential, ±1.9 kJ/mol)**

CSCSCC(C)=O:

| ion formed | atom | proton affinity (kJ/mol) |
| --- | --- | --- |
| C[SH+]CSCC(C)=O | S | 856 |
| CSC[SH+]CC(C)=O | S | 847 |

COCC#CCO:

| ion formed | atom | proton affinity (kJ/mol) |
| --- | --- | --- |
| C[OH+]CC#CCO | O | 805 |
| COCC#CC[OH2+] | O | 771 |

Cc1cc(S)c(Br)s1:

| ion formed | atom | proton affinity (kJ/mol) |
| --- | --- | --- |
| Cc1cc([SH2+])c(Br)s1 | S | 789 |

OC1CCN(C2CC2)C1:

| ion formed | atom | proton affinity (kJ/mol) |
| --- | --- | --- |
| OC1CC[NH+](C2CC2)C1 | N | 968 |